**Conformers, computed (gas phase, atoms numbered as in the SMILES, hydrogens last, ±0.4 kJ/mol)**

**CC#C/C=C(\O)C[S@](C)=O**

| conformer | shape | relative energy (kJ/mol) |
| --- | --- | --- |
| 1 | C4-C5-O6-H15 162°; C4-C5-C7-S8 -128°; C5-C7-S8-C9 55°; hydrogen bond O6-H···O10 1.81 Å | 0.00 |
| 2 | C4-C5-O6-H15 1°; C4-C5-C7-S8 75°; C5-C7-S8-C9 49° | 3.59 |
| 3 | C4-C5-O6-H15 1°; C4-C5-C7-S8 115°; C5-C7-S8-C9 -62° | 4.89 |
| 4 | C4-C5-O6-H15 -1°; C4-C5-C7-S8 -99°; C5-C7-S8-C9 -78° | 5.19 |
| 5 | C4-C5-O6-H15 2°; C4-C5-C7-S8 -94°; C5-C7-S8-C9 -176° | 6.98 |

**CC#C/C=C(/O)Cc1ccc(OC)cc1**

| conformer | shape | relative energy (kJ/mol) |
| --- | --- | --- |
| 1 | C4-C5-O6-H20 163°; C4-C5-C7-C8 -129°; C5-C7-C8-C9 -111°; C10-C11-O12-C13 -1° | 0.00 |
| 2 | C4-C5-O6-H20 163°; C4-C5-C7-C8 -130°; C5-C7-C8-C9 -110°; C10-C11-O12-C13 179° | 0.61 |
| 3 | C4-C5-O6-H20 162°; C4-C5-C7-C8 -130°; C5-C7-C8-C9 -106°; C10-C11-O12-C13 179° | 0.62 |
| 4 | C4-C5-O6-H20 163°; C4-C5-C7-C8 -129°; C5-C7-C8-C9 -118°; C10-C11-O12-C13 179° | 0.76 |
| 5 | C4-C5-O6-H20 4°; C4-C5-C7-C8 -101°; C5-C7-C8-C9 94°; C10-C11-O12-C13 0° | 2.13 |

**CC#C/C=C(\O)Cc1ccc(OC)cc1**

| conformer | shape | relative energy (kJ/mol) |
| --- | --- | --- |
| 1 | C4-C5-O6-H20 0°; C4-C5-C7-C8 1°; C5-C7-C8-C9 -91°; C10-C11-O12-C13 1° | 0.00 |
| 2 | C4-C5-O6-H20 0°; C4-C5-C7-C8 0°; C5-C7-C8-C9 -89°; C10-C11-O12-C13 -180° | 0.09 |
| 3 | C4-C5-O6-H20 1°; C4-C5-C7-C8 -112°; C5-C7-C8-C9 -86°; C10-C11-O12-C13 1° | 3.15 |
| 4 | C4-C5-O6-H20 1°; C4-C5-C7-C8 -111°; C5-C7-C8-C9 83°; C10-C11-O12-C13 0° | 3.38 |
| 5 | C4-C5-O6-H20 -1°; C4-C5-C7-C8 113°; C5-C7-C8-C9 -79°; C10-C11-O12-C13 0° | 3.40 |

**CC#C/C=C(/O)Cc1ccccc1**

| conformer | shape | relative energy (kJ/mol) |
| --- | --- | --- |
| 1 | C4-C5-O6-H18 163°; C4-C5-C7-C8 -129°; C5-C7-C8-C9 -113° | 0.00 |
| 2 | C4-C5-O6-H18 -3°; C4-C5-C7-C8 104°; C5-C7-C8-C9 103° | 0.41 |
| 3 | C4-C5-O6-H18 -3°; C4-C5-C7-C8 103°; C5-C7-C8-C9 112° | 0.41 |
| 4 | C4-C5-O6-H18 -3°; C4-C5-C7-C8 106°; C5-C7-C8-C9 106° | 0.45 |
| 5 | C4-C5-O6-H18 3°; C4-C5-C7-C8 -102°; C5-C7-C8-C9 89° | 0.64 |

**CC#C/C=C(/O)Cc1ccco1**

| conformer | shape | relative energy (kJ/mol) |
| --- | --- | --- |
| 1 | C4-C5-O6-H17 167°; C4-C5-C7-C8 -127°; C5-C7-C8-C9 110° | 0.00 |
| 2 | C4-C5-O6-H17 -167°; C4-C5-C7-C8 127°; C5-C7-C8-C9 -111° | 0.01 |
| 3 | C4-C5-O6-H17 -167°; C4-C5-C7-C8 128°; C5-C7-C8-C9 -109° | 0.04 |
| 4 | C4-C5-O6-H17 -165°; C4-C5-C7-C8 125°; C5-C7-C8-C9 -111° | 0.08 |
| 5 | C4-C5-O6-H17 163°; C4-C5-C7-C8 -129°; C5-C7-C8-C9 23° | 4.09 |

**CC#CC/C(O)=C/C**

| conformer | shape | relative energy (kJ/mol) |
| --- | --- | --- |
| 1 | C3-C4-C5-O6 -47°; C4-C5-O6-H14 25° | 0.00 |
| 2 | C3-C4-C5-O6 -180°; C4-C5-O6-H14 180° | 1.62 |
| 3 | C3-C4-C5-O6 180°; C4-C5-O6-H14 180° | 1.64 |
| 4 | C3-C4-C5-O6 -65°; C4-C5-O6-H14 176° | 6.73 |
| 5 | C3-C4-C5-O6 -66°; C4-C5-O6-H14 176° | 6.74 |